Bond dissociation enthalpy by substituent, calculated (gas phase, 298.15 K, machine-learned potential, ±0.02 eV)

substituent	molecule	product	bond dissociation enthalpy (eV)
2-hydroxyethyl	N#CC(CCCO)C(=O)O	N#C[CH]C(=O)O + [CH2]CCO	3.499
nitro	N#CC(C[N+](=O)[O-])C(=O)O	N#C[CH]C(=O)O + [CH2][N+](=O)[O-]	3.314
H	CC(C#N)C(=O)O	[CH3] + N#C[CH]C(=O)O	3.484
4-cyanophenyl	N#Cc1ccc(CC(C#N)C(=O)O)cc1	[CH2]c1ccc(C#N)cc1 + N#C[CH]C(=O)O	2.895
dimethylamino	CN(C)CC(C#N)C(=O)O	[CH2]N(C)C + N#C[CH]C(=O)O	3.165
cyanomethyl	N#CCCC(C#N)C(=O)O	[CH2]CC#N + N#C[CH]C(=O)O	3.484
phenoxy	N#CC(COc1ccccc1)C(=O)O	N#C[CH]C(=O)O + [CH2]Oc1ccccc1	3.308
4-fluorophenyl	N#CC(Cc1ccc(F)cc1)C(=O)O	N#C[CH]C(=O)O + [CH2]c1ccc(F)cc1	2.953
acetamido	CC(=O)NCC(C#N)C(=O)O	[CH2]NC(C)=O + N#C[CH]C(=O)O	3.258
trifluoromethoxy	N#CC(COC(F)(F)F)C(=O)O	N#C[CH]C(=O)O + [CH2]OC(F)(F)F	3.369